# Vibrations of COc1ccc(COC(=O)OCB(O)O)cc1, C10H13BO6, computed (gas phase, harmonic)

Frequencies (harmonic, cm-1): 15, 29, 44, 51, 74, 93, 134, 156, 174, 229, 242, 246, 274, 295, 329, 361, 398, 424, 438, 456, 506, 526, 577, 620, 645, 658, 702, 728, 756, 774, 792, 821, 825, 841, 864, 881, 943, 954, 976, 982, 1017, 1032, 1041, 1082, 1103, 1132, 1151, 1183, 1196, 1213, 1249, 1281, 1289, 1294, 1302, 1337, 1358, 1366, 1420, 1429, 1458, 1465, 1479, 1480, 1501, 1507, 1518, 1558, 1631, 1664, 1754, 3024, 3056, 3092, 3093, 3146, 3152, 3160, 3177, 3191, 3210, 3222, 3718, 3849
Zero-point energy: 618.6 kJ/mol
Entropy at 298.15 K (vibrations below 60 cm^-1 counted as 60): 543.5 J/(mol K)
Rotational constants (GHz): 0.728, 0.237, 0.201